# Reaction enthalpies from bond strengths (calculated, gas phase, 298.15 K, bond dissociation enthalpies in kJ/mol, machine-learned potential, ±2 kJ/mol)

C=CNC(C=C)C(C)C + ClCl (chlorine) -> C=CNC(C=C)C(C)(C)Cl + Cl (hydrogen chloride); broken C-H in C=CNC(C=C)C(C)C 409, Cl-Cl in ClCl (chlorine) 242; formed C-Cl in C=CNC(C=C)C(C)(C)Cl 360, H-Cl in Cl (hydrogen chloride) 431; ΔH 651 - 791 = -140 kJ/mol